# Computed isomers (gas phase, 298.15 K, ±0.2 kcal/mol)

## C17H26F3NO3

isomer: relative enthalpy (kcal/mol)
- N#C[C@@H](O)CC[C@@H]1C[C@@H](O)CC[C@H]2[C@H]1C[C@@H](CO)C[C@@H]2C(F)(F)F: 3.8
- N#C[C@@H](O)CC[C@@H]1C[C@H](O)CC[C@H]2[C@H]1C[C@@H](CO)C[C@@H]2C(F)(F)F: 1.6
- N#C[C@@H](O)CC[C@@H]1C[C@H](O)CC[C@@H]2[C@H]1C[C@H](CO)C[C@@H]2C(F)(F)F: 0.0
- N#C[C@@H](O)CC[C@H]1C[C@@H](O)CC[C@@H]2[C@@H]1C[C@@H](CO)C[C@@H]2C(F)(F)F: 3.7

## C6H10N2O3

- NCCC(=O)/C=C(/O)C(N)=O: 3.4
- NCCC(=O)/C=C(\O)C(N)=O: 0.0

## C9H16O2

- CC(=O)O[C@@H]1CCC[C@@H](C)C1: 1.9
- CC(=O)O[C@@H]1CCC[C@H](C)C1: 0.0

## C5H9NO3S

- C[S@@](=O)C[C@H](C=O)C(N)=O: 0.4
- C[S@@](=O)C[C@@H](C=O)C(N)=O: 0.0